Bond strengths (computed, isolated molecules, 298.15 K, some bonds left out, ±0.4 kcal/mol):

**CC#CCBC(N)=O**

bond	radicals formed	bond dissociation enthalpy (kcal/mol)
C-C	[CH3] + [C]#CCBC(N)=O	123.7
C-C	[C]#CC + [CH2]BC(N)=O	118.0
N-H	CC#CCBC([NH])=O + [H]	115.0
B-H	CC#CC[B]C(N)=O + [H]	103.8
C-B	[BH]CC#CC + N[C]=O	97.0
C-H	[CH2]C#CCBC(N)=O + [H]	90.0
C-H	CC#C[CH]BC(N)=O + [H]	81.7
C-N	CC#CCB[C]=O + [NH2]	71.0

**NC1CN1C=O**

bond	radicals formed	bond dissociation enthalpy (kcal/mol)
C-H	NC1[CH]N1C=O + [H]	104.8
C-H	N[C]1CN1C=O + [H]	101.3
N-H	[NH]C1CN1C=O + [H]	99.8
C-N	[NH2] + O=CN1[CH]C1	96.3
C-H	NC1CN1[C]=O + [H]	94.0
C-N	NC1C[N]1 + [CH]=O	85.8